Molecules relaxed and distorted, computed positions (Å). Atoms in the order of the SMILES, hydrogens last

C=CC[C@@H](C=C)O/C=C\CCO

9.084 eV higher:
atom x y z
C1 -1.196 -2.298 2.166
C2 -0.280 -2.329 1.454
C3 -0.308 -2.239 -0.357
C4 0.648 -1.233 -0.661
C5 0.926 -1.258 -1.975
C6 0.686 -0.131 -2.945
O7 0.356 0.096 -0.175
C8 1.536 0.916 0.045
C9 1.001 2.150 0.281
C10 -0.193 3.011 0.700
C11 -1.473 2.118 0.507
O12 -1.699 1.085 1.587
H13 -2.304 -1.793 1.428
H14 -1.469 -2.232 3.103
H15 0.561 -2.835 1.917
H16 -1.230 -2.012 -0.715
H17 0.083 -3.304 -0.688
H18 1.767 -1.324 -0.075
H19 1.232 -2.087 -2.424
H20 0.348 0.700 -2.623
H21 0.680 -0.303 -3.954
H22 2.397 0.627 -0.191
H23 2.019 2.691 0.359
H24 -0.128 3.879 0.139
H25 -0.154 3.446 1.735
H26 -1.519 1.694 -0.553
H27 -2.256 2.865 0.703
H28 -0.993 0.566 1.346

Relaxed:
atom x y z
C1 -1.372 -2.138 2.045
C2 -0.297 -2.424 1.312
C3 -0.228 -2.279 -0.175
C4 0.826 -1.263 -0.608
C5 0.993 -1.243 -2.098
C6 0.671 -0.216 -2.880
O7 0.407 -0.001 -0.104
C8 1.393 0.942 0.009
C9 1.171 2.209 0.357
C10 -0.116 2.920 0.658
C11 -1.413 2.141 0.494
O12 -1.590 1.137 1.473
H13 -2.282 -1.770 1.588
H14 -1.366 -2.252 3.118
H15 0.604 -2.775 1.806
H16 -1.192 -1.962 -0.576
H17 0.024 -3.236 -0.638
H18 1.783 -1.526 -0.139
H19 1.390 -2.156 -2.530
H20 0.277 0.700 -2.467
H21 0.798 -0.274 -3.952
H22 2.395 0.582 -0.188
H23 2.071 2.807 0.432
H24 -0.170 3.806 0.016
H25 -0.078 3.295 1.685
H26 -1.476 1.718 -0.513
H27 -2.246 2.831 0.617
H28 -0.972 0.429 1.261

C/C=N/CCCO

Relaxed:
atom x y z
C1 -0.406 1.196 2.661
C2 -0.541 0.056 1.711
N3 0.185 -0.049 0.675
C4 -0.038 -1.192 -0.200
C5 -0.306 -0.732 -1.628
C6 0.841 0.068 -2.225
O7 0.997 1.343 -1.633
H8 0.363 1.883 2.322
H9 -0.151 0.829 3.655
H10 -1.354 1.727 2.748
H11 -1.298 -0.702 1.939
H12 0.874 -1.792 -0.189
H13 -0.861 -1.819 0.165
H14 -1.215 -0.129 -1.657
H15 -0.478 -1.617 -2.245
H16 1.768 -0.513 -2.143
H17 0.658 0.243 -3.284
H18 0.961 1.200 -0.677

0.669 eV higher:
atom x y z
C1 -0.384 1.195 2.667
C2 -0.541 0.054 1.687
N3 0.163 -0.026 0.746
C4 0.013 -1.232 -0.190
C5 -0.329 -0.733 -1.640
C6 0.861 0.056 -2.232
O7 1.025 1.365 -1.653
H8 0.348 1.907 2.332
H9 -0.153 0.832 3.676
H10 -1.366 1.738 2.735
H11 -1.300 -0.682 1.967
H12 0.888 -1.768 -0.170
H13 -0.871 -1.774 0.163
H14 -1.188 -0.119 -1.657
H15 -0.493 -1.623 -2.244
H16 1.775 -0.540 -2.147
H17 0.674 0.221 -3.305
H18 0.948 1.194 -0.686

C/C=C/OCC1CC1

5.119 eV higher:
atom x y z
C1 2.762 -1.533 1.847
C2 1.652 -1.107 1.185
C3 1.241 0.264 1.278
O4 0.320 1.080 0.711
C5 -0.730 0.021 -0.129
C6 -1.858 0.981 -0.597
C7 -1.612 1.600 -2.083
C8 -2.299 0.468 -1.901
H9 3.342 -0.718 2.344
H10 3.481 -2.002 1.244
H11 2.313 -2.357 2.675
H12 1.054 -1.817 0.586
H13 1.830 0.841 1.803
H14 -0.998 -0.876 0.460
H15 -0.250 -0.360 -0.882
H16 -2.326 1.469 0.014
H17 -0.451 1.574 -2.428
H18 -1.905 2.686 -2.201
H19 -3.487 0.690 -1.928
H20 -2.095 -0.563 -2.416

Relaxed:
atom x y z
C1 2.781 -1.584 1.914
C2 1.587 -1.042 1.190
C3 1.271 0.255 1.228
O4 0.227 0.880 0.630
C5 -0.660 0.047 -0.098
C6 -1.756 0.893 -0.654
C7 -1.520 1.630 -1.938
C8 -2.432 0.435 -1.914
H9 3.309 -0.792 2.444
H10 3.484 -2.055 1.227
H11 2.491 -2.339 2.645
H12 0.981 -1.742 0.631
H13 1.871 0.965 1.783
H14 -1.056 -0.727 0.567
H15 -0.117 -0.448 -0.912
H16 -2.375 1.383 0.084
H17 -0.551 1.515 -2.400
H18 -1.967 2.604 -2.052
H19 -3.494 0.601 -2.008
H20 -2.076 -0.478 -2.368

C#CCC(O)(O)C(F)F

Relaxed:
atom x y z
C1 0.588 -2.758 -1.056
C2 0.150 -1.916 -0.313
C3 -0.381 -0.841 0.517
C4 0.101 0.516 0.004
O5 1.452 0.618 0.324
O6 -0.135 0.678 -1.364
C7 -0.696 1.648 0.651
F8 -0.078 2.826 0.391
F9 -0.717 1.490 1.994
H10 0.981 -3.520 -1.683
H11 -1.471 -0.864 0.489
H12 -0.063 -0.957 1.551
H13 1.755 1.480 0.023
H14 0.230 -0.097 -1.808
H15 -1.717 1.701 0.280

2.200 eV higher:
atom x y z
C1 0.640 -2.732 -1.020
C2 0.072 -1.855 -0.315
C3 -0.419 -0.917 0.589
C4 0.179 0.439 0.036
O5 1.447 0.668 0.302
O6 -0.090 0.721 -1.385
C7 -0.732 1.617 0.646
F8 -0.051 2.855 0.371
F9 -0.778 1.495 2.016
H10 0.848 -3.463 -1.612
H11 -1.463 -0.911 0.471
H12 -0.159 -0.893 1.495
H13 1.755 1.402 -0.165
H14 0.075 -0.112 -1.778
H15 -1.656 1.779 0.391

CP(C)COCCO

5.375 eV higher:
atom x y z
C1 -0.196 0.310 -2.375
P2 -0.972 1.861 -1.360
C3 -2.315 0.963 -0.609
C4 0.285 1.347 0.130
O5 0.339 -0.064 0.592
C6 1.160 -0.480 1.668
C7 1.120 -1.741 1.672
O8 1.602 -2.480 0.535
H9 -1.017 0.424 -3.251
H10 0.801 0.690 -2.738
H11 -0.228 -0.604 -1.982
H12 -2.734 1.509 0.105
H13 -2.132 -0.073 -0.439
H14 -3.060 0.873 -1.456
H15 1.354 1.702 -0.198
H16 -0.022 1.939 0.848
H17 2.014 0.053 1.466
H18 0.798 0.202 2.460
H19 1.913 -2.096 2.602
H20 0.316 -2.214 1.912
H21 1.136 -2.209 -0.129

Relaxed:
atom x y z
C1 -0.237 0.406 -2.443
P2 -0.828 1.691 -1.274
C3 -2.362 0.880 -0.675
C4 0.279 1.333 0.154
O5 0.287 -0.034 0.515
C6 1.141 -0.294 1.614
C7 1.159 -1.789 1.810
O8 1.664 -2.450 0.666
H9 -0.885 0.402 -3.320
H10 0.772 0.649 -2.775
H11 -0.239 -0.585 -1.993
H12 -2.788 1.464 0.139
H13 -2.173 -0.135 -0.329
H14 -3.087 0.857 -1.487
H15 1.292 1.663 -0.111
H16 -0.054 1.949 0.999
H17 2.151 0.068 1.396
H18 0.771 0.210 2.515
H19 1.814 -2.046 2.640
H20 0.148 -2.134 2.046
H21 1.174 -2.103 -0.083

C[S@@](=O)C[C@@H](CC=O)[C@@H]1CO1

0.281 eV higher:
atom x y z
C1 3.296 1.055 0.138
S2 1.958 0.373 1.119
O3 1.354 1.515 1.857
C4 0.875 0.009 -0.276
C5 -0.448 -0.613 0.169
C6 -1.344 0.272 0.974
C7 -1.610 1.653 0.530
O8 -1.454 1.996 -0.619
C9 -1.208 -1.049 -1.057
C10 -1.963 -2.301 -1.060
O11 -0.686 -2.214 -1.703
H12 2.910 1.889 -0.444
H13 4.053 1.401 0.836
H14 3.707 0.280 -0.507
H15 0.716 0.942 -0.816
H16 1.410 -0.701 -0.910
H17 -0.219 -1.524 0.731
H18 -0.819 0.433 2.039
H19 -2.260 -0.197 1.268
H20 -2.029 2.358 1.268
H21 -1.508 -0.261 -1.737
H22 -2.803 -2.421 -1.731
H23 -1.976 -2.908 -0.163

Relaxed:
atom x y z
C1 3.296 1.055 0.138
S2 1.958 0.373 1.119
O3 1.354 1.515 1.857
C4 0.875 0.009 -0.276
C5 -0.448 -0.613 0.169
C6 -1.296 0.287 1.071
C7 -1.610 1.653 0.530
O8 -1.454 1.996 -0.619
C9 -1.208 -1.049 -1.057
C10 -1.963 -2.301 -1.060
O11 -0.686 -2.214 -1.703
H12 2.910 1.889 -0.444
H13 4.053 1.401 0.836
H14 3.707 0.280 -0.507
H15 0.716 0.942 -0.816
H16 1.410 -0.701 -0.910
H17 -0.219 -1.524 0.731
H18 -0.819 0.433 2.039
H19 -2.260 -0.197 1.268
H20 -2.029 2.358 1.268
H21 -1.508 -0.261 -1.737
H22 -2.803 -2.421 -1.731
H23 -1.976 -2.908 -0.163